Reaction enthalpies from bond strengths, calculated (gas phase, 298.15 K, bond dissociation enthalpies in kcal/mol, ±0.5 kcal/mol):

N=CC=CS + CCl → C + SC=CC=NCl
Broken: H-N in N=CC=CS 91.1, C-Cl in CCl 83.6
Formed: H-C in C 104.7, N-Cl in SC=CC=NCl 54.7
ΔH = 174.7 - 159.4 = 15.3 kcal/mol

CCc1ccnc(N)c1 + OO → O + Nc1cc(CCO)ccn1
Broken: H-C in CCc1ccnc(N)c1 101.7, O-O in OO 50.1
Formed: H-O in O 118.6, C-O in Nc1cc(CCO)ccn1 95.4
ΔH = 151.8 - 214.0 = -62.2 kcal/mol